Calculated enthalpies of isomers of C10H12N4O5 (gas phase, 298.15 K, ±0.8 kcal/mol)

isomer: relative enthalpy (kcal/mol)
COC(=O)c1cc(CNN)c([N+](=O)[O-])c(C(N)=O)c1: 64.0
CC(=O)c1nc([N+](=O)[O-])cc(C(=O)O)c1N(C)CN: 57.7
COC(=O)Cc1c(C(N)=O)ncnc1N(O)C(C)=O: 0.0